Calculated bond lengths and angles (gas phase, atoms numbered as in the SMILES, hydrogens last):

**O[C@@]12N[C@@H](/C=C/c3nn[nH]n3)C[C@H]1CCO2**

{"bond": "O1-C2", "length_angstrom": 1.407}
{"bond": "C2-N3", "length_angstrom": 1.441}
{"bond": "N3-C4", "length_angstrom": 1.498}
{"bond": "C4-C5", "length_angstrom": 1.494}
{"bond": "C5=C6", "length_angstrom": 1.334}
{"bond": "C6-C7", "length_angstrom": 1.453}
{"bond": "C7:N8", "length_angstrom": 1.361}
{"bond": "N8:N9", "length_angstrom": 1.305}
{"bond": "N9:N10", "length_angstrom": 1.319}
{"bond": "N10:N11", "length_angstrom": 1.323}
{"bond": "C4-C12", "length_angstrom": 1.576}
{"bond": "C12-C13", "length_angstrom": 1.514}
{"bond": "C13-C14", "length_angstrom": 1.516}
{"bond": "C14-C15", "length_angstrom": 1.559}
{"bond": "C15-O16", "length_angstrom": 1.456}
{"bond": "C13-C2", "length_angstrom": 1.507}
{"bond": "O16-C2", "length_angstrom": 1.390}
{"bond": "N11:C7", "length_angstrom": 1.330}

{"angle": "O1-C2-N3", "value_degrees": 108.4}
{"angle": "O1-C2-C13", "value_degrees": 108.4}
{"angle": "O1-C2-O16", "value_degrees": 111.0}
{"angle": "N3-C2-C13", "value_degrees": 106.6}
{"angle": "N3-C2-O16", "value_degrees": 117.1}
{"angle": "C13-C2-O16", "value_degrees": 104.8}
{"angle": "C2-N3-C4", "value_degrees": 103.4}
{"angle": "N3-C4-C5", "value_degrees": 113.3}
{"angle": "N3-C4-C12", "value_degrees": 107.9}
{"angle": "C5-C4-C12", "value_degrees": 111.5}
{"angle": "C4-C5-C6", "value_degrees": 125.1}
{"angle": "C5-C6-C7", "value_degrees": 122.4}
{"angle": "C6-C7-N8", "value_degrees": 125.0}
{"angle": "C6-C7-N11", "value_degrees": 123.2}

**O[C@@]12N[C@H](/C=C/c3nn[nH]n3)C[C@@H]1CCO2**

{"bond": "O1-C2", "length_angstrom": 1.396}
{"bond": "C2-N3", "length_angstrom": 1.450}
{"bond": "N3-C4", "length_angstrom": 1.468}
{"bond": "C4-C5", "length_angstrom": 1.489}
{"bond": "C5=C6", "length_angstrom": 1.336}
{"bond": "C6-C7", "length_angstrom": 1.453}
{"bond": "C7:N8", "length_angstrom": 1.360}
{"bond": "N8:N9", "length_angstrom": 1.305}
{"bond": "N9:N10", "length_angstrom": 1.319}
{"bond": "N10:N11", "length_angstrom": 1.323}
{"bond": "C4-C12", "length_angstrom": 1.542}
{"bond": "C12-C13", "length_angstrom": 1.531}
{"bond": "C13-C14", "length_angstrom": 1.532}
{"bond": "C14-C15", "length_angstrom": 1.524}
{"bond": "C15-O16", "length_angstrom": 1.429}
{"bond": "C13-C2", "length_angstrom": 1.548}
{"bond": "O16-C2", "length_angstrom": 1.402}
{"bond": "N11:C7", "length_angstrom": 1.330}

{"angle": "O1-C2-N3", "value_degrees": 110.5}
{"angle": "O1-C2-C13", "value_degrees": 108.6}
{"angle": "O1-C2-O16", "value_degrees": 112.2}
{"angle": "N3-C2-C13", "value_degrees": 109.1}
{"angle": "N3-C2-O16", "value_degrees": 108.8}
{"angle": "C13-C2-O16", "value_degrees": 107.6}
{"angle": "C2-N3-C4", "value_degrees": 104.1}
{"angle": "N3-C4-C5", "value_degrees": 113.8}
{"angle": "N3-C4-C12", "value_degrees": 105.0}
{"angle": "C5-C4-C12", "value_degrees": 113.9}
{"angle": "C4-C5-C6", "value_degrees": 124.8}
{"angle": "C5-C6-C7", "value_degrees": 122.5}
{"angle": "C6-C7-N8", "value_degrees": 125.0}
{"angle": "C6-C7-N11", "value_degrees": 123.1}